Tautomeric equilibria (calculated, isolated molecules, 298.15 K, machine-learned potential, ±0.5 kcal/mol)

tautomer A: tautomer B, ΔH (A to B) (kcal/mol), ΔG (A to B) (kcal/mol), B at equilibrium (%)
CN(C)C(=O)C(O)OCO: CN(C)C(O)C(=O)OCO, 2.6, 2.8, <1
CN(C)C(O)=C(O)OCO: CN(C)C(O)C(=O)OCO, -25.1, -24.7, >99
CN(C)C(=O)C(O)OCc1ccccc1: CN(C)C(O)C(=O)OCc1ccccc1, 2.6, 2.7, <1
CN(C)C(O)=C(O)OCc1ccccc1: CN(C)C(O)C(=O)OCc1ccccc1, -25.0, -24.5, >99
CN(C)COC(O)C(=O)C#N: CN(C)COC(=O)C(O)C#N, -15.2, -16.6, >99
CN(C)COC(O)=C(O)C#N: CN(C)COC(=O)C(O)C#N, -20.2, -20.3, >99
CN(C)COC(O)=C(O)C(=O)O: CN(C)COC(=O)C(O)C(=O)O, -14.9, -14.0, >99
CN(C)COC(=O)C(=O)C(O)O: CN(C)COC(=O)C(O)C(=O)O, -21.0, -19.5, >99
CN(C)COC(=O)C(O)=C(O)O: CN(C)COC(=O)C(O)C(=O)O, -11.9, -11.5, >99
CN(C)COC(O)C(=O)C(=O)O: CN(C)COC(=O)C(O)C(=O)O, -19.5, -19.9, >99
CN(C)COC(O)C(=O)C(C)(C)C: CN(C)COC(=O)C(O)C(C)(C)C, -14.5, -14.2, >99
CN(C)COC(O)=C(O)C(C)(C)C: CN(C)COC(=O)C(O)C(C)(C)C, -27.0, -27.4, >99
CN(C)COC(O)C(=O)C(F)(F)F: CN(C)COC(=O)C(O)C(F)(F)F, -22.1, -22.1, >99
CN(C)COC(O)=C(O)C(F)(F)F: CN(C)COC(=O)C(O)C(F)(F)F, -26.4, -27.1, >99
CN(C)COC(=O)C(O)=CO: CN(C)COC(=O)C(O)C=O, 0.4, -0.3, 63
CN(C)COC(O)C(=O)C=O: CN(C)COC(=O)C(O)C=O, -18.5, -18.4, >99
CN(C)COC(O)=C(O)C=O: CN(C)COC(=O)C(O)C=O, -10.0, -10.4, >99
CN(C)COC(=O)C(=O)CO: CN(C)COC(=O)C(O)C=O, -0.7, -0.9, 82
CN(C)COC(O)=C(O)CN: CN(C)COC(=O)C(O)CN, -25.3, -25.2, >99
CN(C)COC(O)C(O)C=N: CN(C)COC(=O)C(O)CN, -20.7, -20.9, >99
CN(C)COC(O)C(=O)CN: CN(C)COC(=O)C(O)CN, -15.6, -14.4, >99
CN(C)COC(O)C(O)=CN: CN(C)COC(=O)C(O)CN, -20.7, -21.1, >99